**Conformers, computed (isolated molecules, atoms numbered as in the SMILES, hydrogens last, from a machine-learned potential, ±0.1 kcal/mol)**

CC[C@@]1(Oc2ccsn2)CCCCO1:

conformer: shape | ΔE (kcal/mol)
1: C1-C2-C3-O4 -56°; C2-C3-O4-C5 -52°; C3-O4-C5-C6 -41°; C2 on C3 equatorial; O4 on C3 axial | 0.00
2: C1-C2-C3-O4 172°; C2-C3-O4-C5 68°; C3-O4-C5-C6 178°; C2 on C3 equatorial; O4 on C3 axial | 0.20
3: C1-C2-C3-O4 -65°; C2-C3-O4-C5 94°; C3-O4-C5-C6 169°; C2 on C3 equatorial; O4 on C3 axial | 2.43
4: C1-C2-C3-O4 59°; C2-C3-O4-C5 71°; C3-O4-C5-C6 -88°; C2 on C3 equatorial; O4 on C3 axial | 2.70
5: C1-C2-C3-O4 55°; C2-C3-O4-C5 67°; C3-O4-C5-C6 -179° | 3.27

CN(C)/C=C\Oc1ccccc1:

1: C1-N2-C4-C5 23°; C4-C5-O6-C7 -136°; C5-O6-C7-C8 18° | 0.00
2: C1-N2-C4-C5 156°; C4-C5-O6-C7 -141°; C5-O6-C7-C8 20° | 0.01
3: C1-N2-C4-C5 -146°; C4-C5-O6-C7 -122°; C5-O6-C7-C8 15° | 0.28
4: C1-N2-C4-C5 8°; C4-C5-O6-C7 129°; C5-O6-C7-C8 -16° | 0.30

CP(C)CO[SiH2]C1CCC1:

1: C1-P2-C4-O5 51°; P2-C4-O5-Si6 180°; C4-O5-Si6-C7 179°; O5-Si6-C7-C8 -167° | 0.00
2: C1-P2-C4-O5 50°; P2-C4-O5-Si6 174°; C4-O5-Si6-C7 60°; O5-Si6-C7-C8 -73° | 0.18
3: C1-P2-C4-O5 -50°; P2-C4-O5-Si6 -176°; C4-O5-Si6-C7 65°; O5-Si6-C7-C8 69° | 0.23
4: C1-P2-C4-O5 -50°; P2-C4-O5-Si6 -161°; C4-O5-Si6-C7 91°; O5-Si6-C7-C8 56° | 0.40
5: C1-P2-C4-O5 -70°; P2-C4-O5-Si6 -88°; C4-O5-Si6-C7 73°; O5-Si6-C7-C8 62° | 0.89